Conformers, calculated (gas phase, atoms numbered as in the SMILES, hydrogens last, from a machine-learned potential, ±0.4 kJ/mol):

Cc1nnc(Br)n1C(N)=O

conformer,shape,relative energy (kJ/mol)
1,C5-N7-C8-N9 1°; N7-C8-N9-H14 -179°,0.0
2,C5-N7-C8-N9 144°; N7-C8-N9-H14 -175°,11.4

Cc1nnc(C(=O)N[C@@H]2CCC[C@@H](C(F)(F)F)OC2)o1

conformer,shape,relative energy (kJ/mol)
1,N4-C5-C6-O7 179°; C5-C6-N8-C9 -180°; C6-N8-C9-C10 -154°; C12-C13-C14-F15 65°,0.0
2,N4-C5-C6-O7 -179°; C5-C6-N8-C9 -178°; C6-N8-C9-C10 60°; C12-C13-C14-F15 -55°,1.3
3,N4-C5-C6-O7 -179°; C5-C6-N8-C9 179°; C6-N8-C9-C10 -155°; C12-C13-C14-F15 63°,2.9
4,N4-C5-C6-O7 179°; C5-C6-N8-C9 179°; C6-N8-C9-C10 59°; C12-C13-C14-F15 -177°,3.5

Cc1nnc(C(=O)N[C@@H]2CCC[C@H](C(F)(F)F)OC2)o1

conformer,shape,relative energy (kJ/mol)
1,N4-C5-C6-O7 174°; C5-C6-N8-C9 175°; C6-N8-C9-C10 -79°; C12-C13-C14-F15 174°,0.0
2,N4-C5-C6-O7 -178°; C5-C6-N8-C9 -176°; C6-N8-C9-C10 -156°; C12-C13-C14-F15 176°,1.0
3,N4-C5-C6-O7 177°; C5-C6-N8-C9 175°; C6-N8-C9-C10 -88°; C12-C13-C14-F15 57°,2.9
4,N4-C5-C6-O7 -178°; C5-C6-N8-C9 -176°; C6-N8-C9-C10 -152°; C12-C13-C14-F15 -65°,3.9
5,N4-C5-C6-O7 180°; C5-C6-N8-C9 -179°; C6-N8-C9-C10 -148°; C12-C13-C14-F15 178°,12.6

Cc1nnc(C(=O)Nc2cnnn2CO[C@@H]2C[C@@H]3CCC[C@@H]32)[nH]1

conformer,shape,relative energy (kJ/mol)
1,N4-C5-C6-O7 -177°; C5-C6-N8-C9 -174°; C6-N8-C9-C10 6°; N12-N13-C14-O15 133°; N13-C14-O15-C16 -72°; hydrogen bond N8-H···O15 2.15 Å,0.0
2,N4-C5-C6-O7 -176°; C5-C6-N8-C9 -174°; C6-N8-C9-C10 9°; N12-N13-C14-O15 117°; N13-C14-O15-C16 -71°,5.0
3,N4-C5-C6-O7 -178°; C5-C6-N8-C9 -177°; C6-N8-C9-C10 9°; N12-N13-C14-O15 128°; N13-C14-O15-C16 -69°; hydrogen bond N8-H···O15 2.24 Å,9.7
4,N4-C5-C6-O7 -177°; C5-C6-N8-C9 -175°; C6-N8-C9-C10 9°; N12-N13-C14-O15 127°; N13-C14-O15-C16 -69°; hydrogen bond N8-H···O15 2.25 Å,9.7

Cc1nnc(C(=O)Oc2c(CN)nnn2CCO)o1

conformer,shape,relative energy (kJ/mol)
1,N4-C5-C6-O7 -177°; C5-C6-O8-C9 -174°; C6-O8-C9-C10 -72°; C9-C10-C11-N12 99°; C10-C11-N12-H25 -56°,0.0
2,N4-C5-C6-O7 -178°; C5-C6-O8-C9 168°; C6-O8-C9-C10 -87°; C9-C10-C11-N12 43°; C10-C11-N12-H25 67°; hydrogen bond O18-H···N14 2.10 Å,2.2
3,N4-C5-C6-O7 -177°; C5-C6-O8-C9 167°; C6-O8-C9-C10 -85°; C9-C10-C11-N12 43°; C10-C11-N12-H25 68°; hydrogen bond O18-H···N14 2.12 Å,2.2
4,N4-C5-C6-O7 -177°; C5-C6-O8-C9 178°; C6-O8-C9-C10 -57°; C9-C10-C11-N12 -39°; C10-C11-N12-H25 174°,3.1
5,N4-C5-C6-O7 -2°; C5-C6-O8-C9 -169°; C6-O8-C9-C10 78°; C9-C10-C11-N12 -33°; C10-C11-N12-H25 -69°; hydrogen bond O18-H···O7 2.14 Å,3.7

Cc1nnc(C(=O)S(=O)(=O)c2ccnc3nnccc23)c(Cl)c1O

conformer,shape,relative energy (kJ/mol)
1,N4-C5-C6-O7 -151°; C5-C6-S8-O9 173°; C6-S8-C11-C12 113°; C21-C23-O24-H32 0°,0.0
2,N4-C5-C6-O7 -150°; C5-C6-S8-O9 41°; C6-S8-C11-C12 112°; C21-C23-O24-H32 0°,0.0
3,N4-C5-C6-O7 174°; C5-C6-S8-O9 71°; C6-S8-C11-C12 105°; C21-C23-O24-H32 0°,3.6
4,N4-C5-C6-O7 158°; C5-C6-S8-O9 -152°; C6-S8-C11-C12 119°; C21-C23-O24-H32 -1°,3.6
5,N4-C5-C6-O7 66°; C5-C6-S8-O9 22°; C6-S8-C11-C12 115°; C21-C23-O24-H32 -1°,9.3